# Electron affinities of radicals, calculated (gas phase, 298.15 K, machine-learned potential, ±2 kJ/mol)

radical: anion, electron affinity (kJ/mol)
- CCCC(C)C[NH]: CCCC(C)C[NH-], 74
- COC(C)C[NH]: COC(C)C[NH-], 80
- CN(C)C(C[NH])CCN: CN(C)C(C[NH-])CCN, 92
- COC(C[NH])CN(C)C: COC(C[NH-])CN(C)C, 93
- CN(C)C(CN)CC[NH]: CN(C)C(CN)CC[NH-], 96
- CCCC(C[NH])C1CO1: CCCC(C[NH-])C1CO1, 98
- CCCC(C[NH])SC: CCCC(C[NH-])SC, 100
- CCC(C[NH])CCCl: CCC(C[NH-])CCCl, 102
- CC(C[NH])c1cccs1: CC(C[NH-])c1cccs1, 110
- CCC(Cl)C[NH]: CCC(Cl)C[NH-], 119
- CCC([CH]C(N)=O)CN: CCC([CH-]C(N)=O)CN, 163
- COC([CH]C(=O)O)CN: COC([CH-]C(=O)O)CN, 214
- CCC(CN)CC([NH])=O: CCC(CN)CC([NH-])=O, 284
- COC(CN)CC([O])=O: COC(CN)CC(=O)[O-], 349